One bond to hydrogen stretched or pressed: computed positions (Å) and forces (eV/Å, ±0.009); atoms in the order of the SMILES, hydrogens last

molecule,bond,relaxed length (Å),length (Å),"force on H, away from its neighbour (eV/Å)",energy above the relaxed shape (eV)
C/N=C(\Cc1ccc(Cl)cc1)c1ccco1,C4–H20,1.087,1.305,-3.965,0.531

C/N=C(\Cc1ccc(Cl)cc1)c1ccco1

Positions:
C1 -0.675 -2.208 1.876
N2 0.422 -1.266 1.864
C3 0.880 -0.822 0.758
C4 0.397 -1.181 -0.636
C5 -0.813 -0.360 -1.016
C6 -0.679 0.996 -1.320
C7 -1.786 1.768 -1.650
C8 -3.041 1.176 -1.675
Cl9 -4.426 2.132 -2.088
C10 -3.203 -0.169 -1.381
C11 -2.084 -0.928 -1.052
C12 1.947 0.176 0.859
C13 2.514 0.804 1.926
C14 3.503 1.685 1.397
C15 3.463 1.531 0.050
O16 2.523 0.618 -0.301
H17 -0.717 -2.867 1.005
H18 -0.597 -2.820 2.772
H19 -1.617 -1.660 1.929
H20 0.099 -2.451 -0.685
H21 1.201 -1.003 -1.346
H22 0.302 1.454 -1.303
H23 -1.680 2.816 -1.888
H24 -4.186 -0.614 -1.412
H25 -2.207 -1.979 -0.825
H26 2.243 0.642 2.953
H27 4.154 2.345 1.941
H28 4.013 1.973 -0.761

Forces:
C1 0.009 -0.039 0.047
N2 -0.024 -0.007 0.019
C3 -0.101 -0.222 -0.051
C4 -0.773 -3.228 -0.099
C5 -0.059 -0.236 0.005
C6 0.083 0.007 0.005
C7 0.015 -0.011 0.009
C8 -0.029 0.037 -0.013
Cl9 0.009 -0.008 0.003
C10 0.020 -0.039 0.010
C11 -0.059 0.026 -0.004
C12 0.033 0.019 -0.041
C13 -0.005 -0.005 0.007
C14 -0.005 0.003 0.000
C15 0.015 0.003 -0.016
O16 -0.022 -0.022 0.001
H17 -0.004 0.029 0.044
H18 -0.001 0.019 0.005
H19 -0.005 0.005 -0.011
H20 0.953 3.848 0.096
H21 -0.025 -0.178 -0.023
H22 -0.028 -0.010 0.000
H23 0.004 0.001 0.002
H24 -0.008 -0.002 0.000
H25 0.009 0.012 -0.009
H26 -0.001 -0.003 0.005
H27 0.004 0.001 0.010
H28 -0.001 0.002 0.000